Reaction enthalpies from bond strengths, calculated (isolated molecules, 298.15 K, bond dissociation enthalpies in kJ/mol, ±2 kJ/mol)

CC(CCBr)C1CC1 + Cl (hydrogen chloride) → CC(CCBr)C1(Cl)CC1 + [H][H] (hydrogen)
Broken: C-H in CC(CCBr)C1CC1 444.7, Cl-H in Cl (hydrogen chloride) 431.1
Formed: C-Cl in CC(CCBr)C1(Cl)CC1 380.1, H-H in [H][H] (hydrogen) 435.4
ΔH = 875.8 - 815.5 = 60.3 kJ/mol

CC(CCBr)S(C)(=O)=O + BrBr (bromine) → CC(CBr)S(C)(=O)=O + BrCBr
Broken: C-C in CC(CCBr)S(C)(=O)=O 372.6, Br-Br in BrBr (bromine) 192.5
Formed: C-Br in CC(CBr)S(C)(=O)=O 287.6, C-Br in BrCBr 274.0
ΔH = 565.1 - 561.6 = 3.5 kJ/mol

CC(CCBr)[N+](=O)[O-] + Cl (hydrogen chloride) → CCl (chloromethane) + O=[N+]([O-])CCCBr
Broken: C-C in CC(CCBr)[N+](=O)[O-] 371.3, Cl-H in Cl (hydrogen chloride) 431.1
Formed: C-Cl in CCl (chloromethane) 349.7, C-H in O=[N+]([O-])CCCBr 405.9
ΔH = 802.4 - 755.6 = 46.8 kJ/mol

CC(CCC#N)C(N)=O + Cl (hydrogen chloride) → CC(CCCl)C(N)=O + C#N (hydrogen cyanide)
Broken: C-C in CC(CCC#N)C(N)=O 515.6, Cl-H in Cl (hydrogen chloride) 431.1
Formed: C-Cl in CC(CCCl)C(N)=O 362.6, C-H in C#N (hydrogen cyanide) 528.3
ΔH = 946.7 - 890.9 = 55.8 kJ/mol